Tautomeric equilibria, calculated (isolated molecules, 298.15 K, ±0.5 kcal/mol)

tautomer A: tautomer B | ΔH (A to B) (kcal/mol) | ΔG (A to B) (kcal/mol) | B at equilibrium (%)
C=C(C)C=CC(=CO)C(=C)C: C=C(C)C=CC(C=O)C(=C)C | 0.4 | -0.4 | 68
C=C(C)C(C=O)=CC=C(C)C: C=C(C)C=CC(C=O)C(=C)C | 8.2 | 8.2 | <1